Computed reaction enthalpies from bond strengths (gas phase, 298.15 K, bond dissociation enthalpies in kJ/mol, from a machine-learned potential, ±2 kJ/mol)

CC(=O)CCSCCO + hydrogen fluoride (F) -> CC(=O)CCSCCF + water (O); broken C-O in CC(=O)CCSCCO 398.4, F-H in hydrogen fluoride (F) 570.3; formed C-F in CC(=O)CCSCCF 466.2, O-H in water (O) 496.4; ΔH 968.7 - 962.6 = 6.1 kJ/mol